Computed conformers (gas phase, atoms numbered as in the SMILES, hydrogens last, from a machine-learned potential, ±0.004 eV)

**C[C@@]1(C(F)(F)F)[C@@H](NO)CCC[C@]1(Cl)Br**

| conformer | shape | energy above the lowest (eV) |
| --- | --- | --- |
| 1 | C1-C2-C3-F4 39°; C2-C7-N8-O9 -167°; C7-N8-O9-H21 -126°; C1 on C2 axial; C3 on C2 equatorial; N8 on C7 equatorial; Cl14 on C13 equatorial; Br15 on C13 axial | 0.000 |
| 2 | C1-C2-C3-F4 41°; C2-C7-N8-O9 67°; C7-N8-O9-H21 124°; C1 on C2 axial; C3 on C2 equatorial; N8 on C7 equatorial; Cl14 on C13 equatorial; Br15 on C13 axial | 0.026 |
| 3 | C1-C2-C3-F4 -85°; C2-C7-N8-O9 -168°; C7-N8-O9-H21 121°; C1 on C2 axial; C3 on C2 equatorial; N8 on C7 equatorial; Cl14 on C13 equatorial; Br15 on C13 axial | 0.034 |
| 4 | C1-C2-C3-F4 75°; C2-C7-N8-O9 -156°; C7-N8-O9-H21 -128°; C1 on C2 equatorial; C3 on C2 axial; N8 on C7 axial; Cl14 on C13 axial; Br15 on C13 equatorial | 0.127 |
| 5 | C1-C2-C3-F4 -165°; C2-C7-N8-O9 -97°; C7-N8-O9-H21 131°; C1 on C2 equatorial; C3 on C2 axial; N8 on C7 axial; Cl14 on C13 axial; Br15 on C13 equatorial | 0.150 |

**C[C@@]1(C(F)(F)F)[C@H](NO)CCC[C@@]1(Cl)Br**

| conformer | shape | energy above the lowest (eV) |
| --- | --- | --- |
| 1 | C1-C2-C3-F4 -164°; C2-C7-N8-O9 164°; C7-N8-O9-H21 -123°; C1 on C2 equatorial; C3 on C2 axial; N8 on C7 equatorial; Cl14 on C13 equatorial; Br15 on C13 axial | 0.000 |
| 2 | C1-C2-C3-F4 -46°; C2-C7-N8-O9 170°; C7-N8-O9-H21 -122°; C1 on C2 axial; C3 on C2 equatorial; N8 on C7 axial; Cl14 on C13 axial; Br15 on C13 equatorial | 0.122 |
| 3 | C1-C2-C3-F4 -60°; C2-C7-N8-O9 92°; C7-N8-O9-H21 121°; C1 on C2 axial; C3 on C2 equatorial; N8 on C7 axial; Cl14 on C13 axial; Br15 on C13 equatorial | 0.214 |
| 4 | C1-C2-C3-F4 -60°; C2-C7-N8-O9 98°; C7-N8-O9-H21 -117°; C1 on C2 axial; C3 on C2 equatorial; N8 on C7 axial; Cl14 on C13 axial; Br15 on C13 equatorial | 0.222 |

**C[C@@]1(C(F)(F)F)CC[C@H]1F**

| conformer | shape | energy above the lowest (eV) |
| --- | --- | --- |
| 1 | C1-C2-C3-F4 -179° | 0.000 |
| 2 | C1-C2-C3-F4 62° | 0.081 |

**C[C@@]1(C(F)(F)F)CCC[C@@H]2[C@@H]1OCN2CN**

| conformer | shape | energy above the lowest (eV) |
| --- | --- | --- |
| 1 | C1-C2-C3-F4 180°; C13-N14-C15-N16 -64°; N14-C15-N16-H32 174°; C1 on C2 equatorial; C3 on C2 axial; N14 on C10 equatorial; O12 on C11 equatorial | 0.000 |
| 2 | C1-C2-C3-F4 61°; C13-N14-C15-N16 -171°; N14-C15-N16-H32 65°; C1 on C2 equatorial; C3 on C2 axial; N14 on C10 equatorial; O12 on C11 equatorial | 0.031 |
| 3 | C1-C2-C3-F4 -58°; C13-N14-C15-N16 64°; N14-C15-N16-H32 147°; C1 on C2 equatorial; C3 on C2 axial; N14 on C10 equatorial; O12 on C11 equatorial | 0.052 |
| 4 | C1-C2-C3-F4 70°; C13-N14-C15-N16 -68°; N14-C15-N16-H32 69° | 0.114 |

**C[C@@]1(C(F)(F)F)CCC[C@H]2[C@H]1OCN2CN**

| conformer | shape | energy above the lowest (eV) |
| --- | --- | --- |
| 1 | C1-C2-C3-F4 66°; C13-N14-C15-N16 63°; N14-C15-N16-H32 -173°; C1 on C2 axial; C3 on C2 equatorial; N14 on C10 equatorial; O12 on C11 equatorial | 0.000 |
| 2 | C1-C2-C3-F4 -54°; C13-N14-C15-N16 -66°; N14-C15-N16-H32 60°; C1 on C2 axial; C3 on C2 equatorial; N14 on C10 equatorial; O12 on C11 equatorial | 0.018 |
| 3 | C1-C2-C3-F4 -175°; C13-N14-C15-N16 -77°; N14-C15-N16-H32 70°; C1 on C2 axial; C3 on C2 equatorial; N14 on C10 equatorial; O12 on C11 equatorial | 0.024 |
| 4 | C1-C2-C3-F4 66°; C13-N14-C15-N16 170°; N14-C15-N16-H32 178°; C1 on C2 axial; C3 on C2 equatorial; N14 on C10 equatorial; O12 on C11 equatorial | 0.029 |
| 5 | C1-C2-C3-F4 -175°; C13-N14-C15-N16 160°; N14-C15-N16-H32 65°; C1 on C2 axial; C3 on C2 equatorial; N14 on C10 equatorial; O12 on C11 equatorial | 0.033 |

**C[C@@]1(C(F)(F)F)CCS[C@@](C(N)=O)(S(=O)(=O)C2NCCCN2)C1**

| conformer | shape | energy above the lowest (eV) |
| --- | --- | --- |
| 1 | C1-C2-C3-F4 60°; S9-C10-C11-N12 13°; C10-C11-N12-H31 3°; S9-C10-S14-O15 -45°; C10-S14-C17-N18 -56°; C1 on C2 equatorial; C3 on C2 axial; C11 on C10 axial; S14 on C10 equatorial; S14 on C17 axial; hydrogen bond N18-H···O13 2.12 Å | 0.000 |
| 2 | C1-C2-C3-F4 61°; S9-C10-C11-N12 9°; C10-C11-N12-H31 7°; S9-C10-S14-O15 -58°; C10-S14-C17-N18 -150°; C1 on C2 equatorial; C3 on C2 axial; C11 on C10 axial; S14 on C10 equatorial; S14 on C17 axial; hydrogen bond N22-H···O13 2.10 Å | 0.005 |
| 3 | C1-C2-C3-F4 -61°; S9-C10-C11-N12 15°; C10-C11-N12-H31 17°; S9-C10-S14-O15 154°; C10-S14-C17-N18 180°; C1 on C2 equatorial; C3 on C2 axial; C11 on C10 axial; S14 on C10 equatorial; S14 on C17 axial | 0.214 |
| 4 | C1-C2-C3-F4 177°; S9-C10-C11-N12 13°; C10-C11-N12-H31 167°; S9-C10-S14-O15 35°; C10-S14-C17-N18 55°; C1 on C2 equatorial; C3 on C2 axial; C11 on C10 axial; S14 on C10 equatorial; S14 on C17 equatorial | 0.286 |